# Calculated conformers (isolated molecules, atoms numbered as in the SMILES, hydrogens last, ±0.1 kcal/mol)

## CCO[C@]1(NC)CC[C@H]2[C@H](C1)SCC[C@H]2N(C)COC

{"conformer": "1", "shape": "C1-C2-O3-C4 176°; C2-O3-C4-N5 58°; O3-C4-N5-C6 66°; C14-C15-N16-C17 -75°; C15-N16-C18-O19 153°", "relative_energy_kcal_per_mol": 0.00}
{"conformer": "2", "shape": "C1-C2-O3-C4 -176°; C2-O3-C4-N5 -58°; O3-C4-N5-C6 -52°; C14-C15-N16-C17 -66°; C15-N16-C18-O19 -74°", "relative_energy_kcal_per_mol": 1.94}
{"conformer": "3", "shape": "C1-C2-O3-C4 178°; C2-O3-C4-N5 58°; O3-C4-N5-C6 51°; C14-C15-N16-C17 -58°; C15-N16-C18-O19 -72°", "relative_energy_kcal_per_mol": 2.54}
{"conformer": "4", "shape": "C1-C2-O3-C4 -109°; C2-O3-C4-N5 -55°; O3-C4-N5-C6 -67°; C14-C15-N16-C17 -85°; C15-N16-C18-O19 152°", "relative_energy_kcal_per_mol": 2.60}
{"conformer": "5", "shape": "C1-C2-O3-C4 -175°; C2-O3-C4-N5 60°; O3-C4-N5-C6 69°; C14-C15-N16-C17 -95°; C15-N16-C18-O19 -81°", "relative_energy_kcal_per_mol": 3.78}

## CCO[C@]1(NC)CC[C@H]2[C@@H](N(C)COC)CCS[C@H]2C1

{"conformer": "1", "shape": "C1-C2-O3-C4 180°; C2-O3-C4-N5 49°; O3-C4-N5-C6 -101°; C9-C10-N11-C12 100°; C10-N11-C13-O14 68°; O3 on C4 equatorial; N5 on C4 axial; C10 on C9 equatorial; S18 on C19 axial; C8 on C9 axial; N11 on C10 equatorial; C20 on C19 equatorial", "relative_energy_kcal_per_mol": 0.00}
{"conformer": "2", "shape": "C1-C2-O3-C4 87°; C2-O3-C4-N5 36°; O3-C4-N5-C6 -101°; C9-C10-N11-C12 -60°; C10-N11-C13-O14 144°; O3 on C4 equatorial; N5 on C4 axial; C10 on C9 equatorial; S18 on C19 axial; C8 on C9 axial; N11 on C10 equatorial; C20 on C19 equatorial", "relative_energy_kcal_per_mol": 0.05}
{"conformer": "3", "shape": "C1-C2-O3-C4 -166°; C2-O3-C4-N5 60°; O3-C4-N5-C6 58°; C9-C10-N11-C12 62°; C10-N11-C13-O14 -77°", "relative_energy_kcal_per_mol": 2.36}
{"conformer": "4", "shape": "C1-C2-O3-C4 -115°; C2-O3-C4-N5 -50°; O3-C4-N5-C6 -64°; C9-C10-N11-C12 -59°; C10-N11-C13-O14 60°", "relative_energy_kcal_per_mol": 2.52}
{"conformer": "5", "shape": "C1-C2-O3-C4 170°; C2-O3-C4-N5 165°; O3-C4-N5-C6 -58°; C9-C10-N11-C12 164°; C10-N11-C13-O14 159°", "relative_energy_kcal_per_mol": 2.90}

## C=CCCC(=O)OC(=O)CC1CCC1

{"conformer": "1", "shape": "C1-C2-C3-C4 -4°; C2-C3-C4-C5 -68°; C3-C4-C5-O6 -39°; C4-C5-O7-C8 -178°; C5-O7-C8-O9 -108°", "relative_energy_kcal_per_mol": 0.00}
{"conformer": "2", "shape": "C1-C2-C3-C4 117°; C2-C3-C4-C5 -61°; C3-C4-C5-O6 -71°; C4-C5-O7-C8 -166°; C5-O7-C8-O9 -147°", "relative_energy_kcal_per_mol": 0.21}
{"conformer": "3", "shape": "C1-C2-C3-C4 -4°; C2-C3-C4-C5 -68°; C3-C4-C5-O6 -42°; C4-C5-O7-C8 -179°; C5-O7-C8-O9 -109°", "relative_energy_kcal_per_mol": 0.28}
{"conformer": "4", "shape": "C1-C2-C3-C4 116°; C2-C3-C4-C5 178°; C3-C4-C5-O6 -10°; C4-C5-O7-C8 -78°; C5-O7-C8-O9 -1°", "relative_energy_kcal_per_mol": 0.40}
{"conformer": "5", "shape": "C1-C2-C3-C4 126°; C2-C3-C4-C5 -78°; C3-C4-C5-O6 -113°; C4-C5-O7-C8 49°; C5-O7-C8-O9 10°", "relative_energy_kcal_per_mol": 0.57}

## OCC[C@H]1C[C@H]1/C=C/c1cccs1

{"conformer": "1", "shape": "H14-O1-C2-C3 175°; O1-C2-C3-C4 -62°; C2-C3-C4-C5 -150°; C5-C6-C7-C8 -149°; C7-C8-C9-C10 179°", "relative_energy_kcal_per_mol": 0.00}
{"conformer": "2", "shape": "H14-O1-C2-C3 60°; O1-C2-C3-C4 65°; C2-C3-C4-C5 -159°; C5-C6-C7-C8 -12°; C7-C8-C9-C10 175°", "relative_energy_kcal_per_mol": 0.63}
{"conformer": "3", "shape": "H14-O1-C2-C3 178°; O1-C2-C3-C4 -61°; C2-C3-C4-C5 -152°; C5-C6-C7-C8 -10°; C7-C8-C9-C10 174°", "relative_energy_kcal_per_mol": 0.70}
{"conformer": "4", "shape": "H14-O1-C2-C3 55°; O1-C2-C3-C4 -63°; C2-C3-C4-C5 88°; C5-C6-C7-C8 -21°; C7-C8-C9-C10 177°", "relative_energy_kcal_per_mol": 0.76}
{"conformer": "5", "shape": "H14-O1-C2-C3 -179°; O1-C2-C3-C4 63°; C2-C3-C4-C5 82°; C5-C6-C7-C8 -20°; C7-C8-C9-C10 177°", "relative_energy_kcal_per_mol": 1.03}